## Enthalpies of isomers of C12H21F2N3OS, computed (isolated molecules, 298.15 K, ±1.2 kJ/mol)

{"isomer": "O=C(N[C@H]1CCCSC1)N[C@@H]1CCCCN1C(F)F", "enthalpy_above_the_lowest_of_these_kj_per_mol": 2}
{"isomer": "O=C(N[C@H]1CCCSC1)N[C@H]1CCCCN1C(F)F", "enthalpy_above_the_lowest_of_these_kj_per_mol": 0}